Conformers, calculated (gas phase, atoms numbered as in the SMILES, hydrogens last, ±0.4 kJ/mol)

**COc1coc(O[C@H]2CCSC[C@@H]2B(O)O)n1**

conformer	shape	energy above the lowest (kJ/mol)
1	C1-O2-C3-C4 0°; O5-C6-O7-C8 178°; C6-O7-C8-C9 161°; C12-C13-B14-O15 -147°; C13-B14-O15-H30 -176°; O7 on C8 axial; B14 on C13 axial	0.0
2	C1-O2-C3-C4 0°; O5-C6-O7-C8 -36°; C6-O7-C8-C9 172°; C12-C13-B14-O15 -29°; C13-B14-O15-H30 -4°; O7 on C8 axial; B14 on C13 axial	1.9
3	C1-O2-C3-C4 -166°; O5-C6-O7-C8 174°; C6-O7-C8-C9 143°; C12-C13-B14-O15 -17°; C13-B14-O15-H30 178°; O7 on C8 equatorial; B14 on C13 equatorial	3.5
4	C1-O2-C3-C4 177°; O5-C6-O7-C8 178°; C6-O7-C8-C9 157°; C12-C13-B14-O15 43°; C13-B14-O15-H30 -180°; O7 on C8 axial; B14 on C13 axial	9.5
5	C1-O2-C3-C4 -169°; O5-C6-O7-C8 179°; C6-O7-C8-C9 81°; C12-C13-B14-O15 -178°; C13-B14-O15-H30 6°; O7 on C8 equatorial; B14 on C13 equatorial	12.7

**COc1c(CO)ccc2nnccc12**

conformer	shape	energy above the lowest (kJ/mol)
1	C1-O2-C3-C4 98°; C3-C4-C5-O6 58°; C4-C5-O6-H20 -57°	0.0
2	C1-O2-C3-C4 87°; C3-C4-C5-O6 134°; C4-C5-O6-H20 -64°	2.3
3	C1-O2-C3-C4 -85°; C3-C4-C5-O6 97°; C4-C5-O6-H20 174°	3.7

**C#CC[C@H](NOC(F)(F)F)C(=O)O**

conformer	shape	energy above the lowest (kJ/mol)
1	C2-C3-C4-N5 61°; C3-C4-N5-O6 173°; C4-N5-O6-C7 -119°; N5-O6-C7-F8 179°; C3-C4-C11-O12 104°	0.0
2	C2-C3-C4-N5 -180°; C3-C4-N5-O6 179°; C4-N5-O6-C7 -120°; N5-O6-C7-F8 178°; C3-C4-C11-O12 73°	3.2
3	C2-C3-C4-N5 -66°; C3-C4-N5-O6 -74°; C4-N5-O6-C7 133°; N5-O6-C7-F8 179°; C3-C4-C11-O12 -10°	6.7
4	C2-C3-C4-N5 57°; C3-C4-N5-O6 55°; C4-N5-O6-C7 121°; N5-O6-C7-F8 -60°; C3-C4-C11-O12 -67°	6.8
5	C2-C3-C4-N5 -56°; C3-C4-N5-O6 -53°; C4-N5-O6-C7 -130°; N5-O6-C7-F8 61°; C3-C4-C11-O12 14°	6.9

**O=C(/C=C\CC(F)(F)F)CC(F)(F)F**

conformer	shape	energy above the lowest (kJ/mol)
1	O1-C2-C3-C4 4°; C3-C4-C5-C6 177°; C4-C5-C6-F7 -180°; O1-C2-C10-C11 -109°; C2-C10-C11-F12 -66°	0.0
2	O1-C2-C3-C4 -10°; C3-C4-C5-C6 -170°; C4-C5-C6-F7 179°; O1-C2-C10-C11 108°; C2-C10-C11-F12 -175°	0.1

**NC/C=C\c1cccc(Br)c1**

conformer	shape	energy above the lowest (kJ/mol)
1	H12-N1-C2-C3 -178°; N1-C2-C3-C4 -116°; C3-C4-C5-C6 -138°	0.0
2	H12-N1-C2-C3 -52°; N1-C2-C3-C4 109°; C3-C4-C5-C6 -42°	0.9
3	H12-N1-C2-C3 -63°; N1-C2-C3-C4 -110°; C3-C4-C5-C6 -139°	1.1
4	H12-N1-C2-C3 -66°; N1-C2-C3-C4 -149°; C3-C4-C5-C6 149°	2.3
5	H12-N1-C2-C3 -59°; N1-C2-C3-C4 -1°; C3-C4-C5-C6 -91°	11.7

**CCO/C(=N\c1cnn[nH]1)C1NCCCN1**

conformer	shape	energy above the lowest (kJ/mol)
1	C1-C2-O3-C4 81°; C2-O3-C4-N5 -159°; C4-N5-C6-C7 -3°; O3-C4-C11-N12 180°; C4 on C11 equatorial	0.0
2	C1-C2-O3-C4 -115°; C2-O3-C4-N5 -172°; C4-N5-C6-C7 1°; O3-C4-C11-N12 -180°; C4 on C11 equatorial	1.6
3	C1-C2-O3-C4 -176°; C2-O3-C4-N5 -179°; C4-N5-C6-C7 0°; O3-C4-C11-N12 61°; C4 on C11 equatorial	2.4
4	C1-C2-O3-C4 -81°; C2-O3-C4-N5 134°; C4-N5-C6-C7 -170°; O3-C4-C11-N12 81°; C4 on C11 equatorial	10.3
5	C1-C2-O3-C4 -168°; C2-O3-C4-N5 -144°; C4-N5-C6-C7 -6°; O3-C4-C11-N12 -74°; C4 on C11 equatorial	11.7